Vibrations (computed, gas phase, harmonic)

C#C[C@@H](O)/C=C\C(=O)C(C)C, C9H12O2

Frequencies (harmonic, cm-1): 32, 49, 94, 117, 158, 187, 212, 227, 238, 295, 300, 331, 393, 409, 488, 547, 562, 602, 650, 669, 673, 725, 798, 836, 906, 936, 968, 981, 1004, 1043, 1087, 1095, 1116, 1159, 1215, 1235, 1280, 1320, 1326, 1381, 1408, 1424, 1426, 1453, 1492, 1496, 1510, 1518, 1661, 1729, 2183, 3023, 3024, 3039, 3049, 3117, 3125, 3128, 3133, 3165, 3185, 3464, 3726
Zero-point energy: 118.8 kcal/mol
Entropy at 298.15 K (vibrations below 60 cm^-1 counted as 60): 455.7 J/(mol K)
Rotational constants (GHz): 2.611, 0.525, 0.479

C#C[C@@H](O)/C=C/C(=O)CC, C8H10O2

Frequencies (harmonic, cm-1): 36, 69, 93, 117, 147, 155, 211, 223, 274, 306, 328, 388, 501, 530, 565, 610, 657, 680, 695, 785, 795, 847, 900, 1012, 1016, 1062, 1093, 1096, 1111, 1218, 1255, 1265, 1290, 1321, 1355, 1395, 1421, 1423, 1470, 1501, 1508, 1693, 1739, 2177, 3036, 3057, 3063, 3072, 3135, 3140, 3176, 3185, 3461, 3817
Zero-point energy: 100.7 kcal/mol
Entropy at 298.15 K (vibrations below 60 cm^-1 counted as 60): 441.8 J/(mol K)
Rotational constants (GHz): 2.717, 0.599, 0.506